Tautomeric equilibria (calculated, gas phase, 298.15 K, ±0.5 kcal/mol):

tautomer A	tautomer B	ΔH (A to B) (kcal/mol)	ΔG (A to B) (kcal/mol)
CCCOC[N+](=O)[O-]	CCCOC=[N+]([O-])O	14.5	14.3
NC(=O)COC(=O)C(N)N	NC(O)=COC(O)=C(N)N	48.2	47.5
NC(=O)COC(=O)C(N)N	N=C(N)C(O)OCC(N)=O	8.2	7.8
NC(=O)COC(=O)C(N)N	NC(O)=COC(=O)C(N)N	26.0	25.2
NC(=O)COC(=O)C(N)N	NC(=O)COC(O)=C(N)N	23.4	23.2